Conformers (computed, gas phase, atoms numbered as in the SMILES, hydrogens last, from a machine-learned potential, ±0.1 kcal/mol)

CC(=O)Nc1cc2cccc(C#N)c2[nH]1:

conformer	shape	ΔE (kcal/mol)
1	C1-C2-N4-C5 -179°; C2-N4-C5-C6 179°; hydrogen bond N15-H···O3 2.01 Å	0.00
2	C1-C2-N4-C5 -178°; C2-N4-C5-C6 -1°	4.23
3	C1-C2-N4-C5 1°; C2-N4-C5-C6 -1°	6.30
4	C1-C2-N4-C5 -1°; C2-N4-C5-C6 -179°	6.91

Nc1ccc([C@H](Br)CCl)cc1:

conformer	shape	ΔE (kcal/mol)
1	H12-N1-C2-C3 27°; C4-C5-C6-Br7 69°; C5-C6-C8-Cl9 -63°	0.00
2	H12-N1-C2-C3 157°; C4-C5-C6-Br7 -120°; C5-C6-C8-Cl9 -173°	1.14
3	H12-N1-C2-C3 -156°; C4-C5-C6-Br7 50°; C5-C6-C8-Cl9 62°	2.36

CC(=O)O/C=C/CC(F)(F)F:

conformer	shape	ΔE (kcal/mol)
1	C1-C2-O4-C5 178°; C2-O4-C5-C6 176°; C5-C6-C7-C8 -118°; C6-C7-C8-F9 -58°	0.00
2	C1-C2-O4-C5 180°; C2-O4-C5-C6 -180°; C5-C6-C7-C8 0°; C6-C7-C8-F9 180°	2.13
3	C1-C2-O4-C5 179°; C2-O4-C5-C6 6°; C5-C6-C7-C8 -115°; C6-C7-C8-F9 62°	3.17
4	C1-C2-O4-C5 -180°; C2-O4-C5-C6 18°; C5-C6-C7-C8 -1°; C6-C7-C8-F9 61°	5.12
5	C1-C2-O4-C5 -8°; C2-O4-C5-C6 138°; C5-C6-C7-C8 111°; C6-C7-C8-F9 58°	6.81

CC(=O)O/C=C\CC(F)(F)F:

conformer	shape	ΔE (kcal/mol)
1	C1-C2-O4-C5 -180°; C2-O4-C5-C6 179°; C5-C6-C7-C8 -112°; C6-C7-C8-F9 -58°	0.00
2	C1-C2-O4-C5 179°; C2-O4-C5-C6 178°; C5-C6-C7-C8 117°; C6-C7-C8-F9 178°	0.00
3	C1-C2-O4-C5 180°; C2-O4-C5-C6 180°; C5-C6-C7-C8 0°; C6-C7-C8-F9 -180°	3.80
4	C1-C2-O4-C5 6°; C2-O4-C5-C6 -130°; C5-C6-C7-C8 106°; C6-C7-C8-F9 59°	6.28

CS[C@H](N)C(=O)NCOC(C)=O:

conformer	shape	ΔE (kcal/mol)
1	C1-S2-C3-N4 66°; S2-C3-N4-H17 37°; S2-C3-C5-O6 98°; C3-C5-N7-C8 161°; C5-N7-C8-O9 -80°	0.00
2	C1-S2-C3-N4 -165°; S2-C3-N4-H17 54°; S2-C3-C5-O6 -86°; C3-C5-N7-C8 -166°; C5-N7-C8-O9 84°	1.41
3	C1-S2-C3-N4 -167°; S2-C3-N4-H17 -45°; S2-C3-C5-O6 -56°; C3-C5-N7-C8 176°; C5-N7-C8-O9 -88°	2.13
4	C1-S2-C3-N4 65°; S2-C3-N4-H17 163°; S2-C3-C5-O6 -78°; C3-C5-N7-C8 177°; C5-N7-C8-O9 -92°	2.23
5	C1-S2-C3-N4 66°; S2-C3-N4-H17 45°; S2-C3-C5-O6 -75°; C3-C5-N7-C8 -171°; C5-N7-C8-O9 85°	3.94

CC(C)(C)[C@H]1C[C@H]1/C=C\C1CC1:

conformer	shape	ΔE (kcal/mol)
1	C1-C2-C5-C6 -27°; C6-C7-C8-C9 173°; C8-C9-C10-C11 -146°	0.00
2	C1-C2-C5-C6 -149°; C6-C7-C8-C9 -49°; C8-C9-C10-C11 -154°	1.29
3	C1-C2-C5-C6 -28°; C6-C7-C8-C9 -58°; C8-C9-C10-C11 -71°	3.98